Calculated vibrations (isolated molecules, harmonic):

C[C@H]1CC[C@H](C)[C@@]23[C@H]1CCC[C@H](S)[C@@H]2COC[C@@]3(Cl)NN, C16H29ClN2OS:

Frequencies (harmonic, cm-1): 48, 88, 110, 118, 135, 153, 166, 180, 184, 192, 197, 208, 214, 234, 254, 266, 282, 291, 300, 308, 322, 323, 339, 351, 369, 388, 394, 410, 437, 466, 481, 514, 539, 552, 566, 595, 617, 644, 677, 741, 743, 803, 822, 831, 842, 850, 882, 896, 918, 933, 935, 945, 952, 968, 979, 987, 997, 1007, 1010, 1047, 1053, 1067, 1076, 1103, 1109, 1115, 1123, 1131, 1142, 1145, 1166, 1186, 1189, 1206, 1210, 1232, 1250, 1267, 1275, 1280, 1293, 1297, 1311, 1327, 1330, 1336, 1339, 1343, 1349, 1359, 1365, 1378, 1385, 1389, 1391, 1395, 1400, 1406, 1412, 1423, 1436, 1446, 1490, 1493, 1495, 1498, 1502, 1510, 1517, 1520, 1521, 1524, 1528, 1536, 1659, 2701, 2997, 2999, 3007, 3013, 3026, 3038, 3041, 3041, 3045, 3047, 3053, 3055, 3060, 3065, 3066, 3089, 3096, 3098, 3103, 3112, 3129, 3130, 3133, 3161, 3171, 3461, 3571, 3594
Zero-point energy: 279.2 kcal/mol
Entropy at 298.15 K (vibrations below 60 cm^-1 counted as 60): 600.9 J/(mol K)
Rotational constants (GHz): 0.360, 0.253, 0.222

CC(=O)C[C@H]1N[C@H]1S, C5H9NOS:

Frequencies (harmonic, cm-1): 19, 48, 103, 148, 214, 237, 306, 345, 410, 445, 504, 607, 708, 792, 841, 867, 906, 918, 961, 980, 1040, 1056, 1128, 1170, 1195, 1199, 1259, 1276, 1350, 1368, 1400, 1446, 1471, 1479, 1486, 1771, 2695, 3041, 3046, 3096, 3115, 3156, 3164, 3169, 3531
Zero-point energy: 85.0 kcal/mol
Entropy at 298.15 K (vibrations below 60 cm^-1 counted as 60): 400.4 J/(mol K)
Rotational constants (GHz): 2.656, 1.154, 0.978

C#CCCC(=S)OCCC=C, C9H12OS:

Frequencies (harmonic, cm-1): 37, 45, 68, 75, 95, 130, 166, 216, 270, 326, 340, 371, 408, 451, 509, 562, 631, 647, 651, 653, 711, 835, 863, 883, 938, 948, 973, 1008, 1017, 1035, 1043, 1085, 1161, 1185, 1235, 1241, 1260, 1276, 1322, 1327, 1364, 1368, 1382, 1425, 1459, 1480, 1483, 1483, 1498, 1696, 2177, 3035, 3055, 3062, 3074, 3099, 3102, 3135, 3138, 3147, 3148, 3237, 3462
Zero-point energy: 118.0 kcal/mol
Entropy at 298.15 K (vibrations below 60 cm^-1 counted as 60): 467.4 J/(mol K)
Rotational constants (GHz): 0.999, 0.858, 0.608